# Enthalpies of isomers, computed (isolated molecules, 298.15 K)

## C10H14N2O (±0.6 kcal/mol)

isomer                  enthalpy above the lowest of these (kcal/mol)
CN(C)CC(=O)Nc1ccccc1    16.2
CN(C)c1cccc(CC(N)=O)c1  10.9
CC(=O)Nc1cccc(CCN)c1    5.1
CCc1cccc(NC(=O)CN)c1    3.7
NCc1cccc(CCC(N)=O)c1    2.4
NCCCc1cccc(C(N)=O)c1    2.4
CCCC(=O)Nc1cccc(N)c1    0.4
CC(=O)NCCc1cccc(N)c1    0.0

## C6H7N (±0.17 kcal/mol)

isomer          enthalpy above the lowest of these (kcal/mol)
C=C(C)/C=C\C#N  1.5
C=C(C)/C=C/C#N  0.0

## C10H22N4O3S2 (±0.3 kcal/mol)

isomer                                        enthalpy above the lowest of these (kcal/mol)
COC(=O)CS[C@@H](C)N1CS[C@@](C)(NO)C[C@@H]1NN  5.5
COC(=O)CS[C@@H](C)N1CS[C@@](C)(NO)C[C@H]1NN   0.0

## C15H9N (±0.7 kcal/mol)

isomer                       enthalpy above the lowest of these (kcal/mol)
C#Cc1cccc(-c2ccc(C#N)cc2)c1  0.1
C#Cc1ccc(-c2ccc(C#N)cc2)cc1  0.0

## C19H29NOS (±0.3 kcal/mol)

isomer                                                     enthalpy above the lowest of these (kcal/mol)
CC[C@@H]1NCC[C@@H]2CC[C@](S)([C@H](C)c3ccccc3)C[C@H]2O1    5.4
CC[C@@H]1NCC[C@H]2CC[C@@](S)([C@@H](C)c3ccccc3)C[C@H]2O1   5.3
CC[C@@H]1NCC[C@@H]2CC[C@](S)([C@@H](C)c3ccccc3)C[C@@H]2O1  1.1
CC[C@@H]1NCC[C@@H]2CC[C@](S)([C@@H](C)c3ccccc3)C[C@H]2O1   0.0

## C6H8F3NO3 (±0.6 kcal/mol)

isomer                     enthalpy above the lowest of these (kcal/mol)
CCCC(=O)O/N=C\OC(F)(F)F    32.8
NCCC(=O)/C=C(\O)OC(F)(F)F  0.0

## C6H8N2O2 (±0.5 kcal/mol)

isomer                     enthalpy above the lowest of these (kcal/mol)
N#CC[C@@H](C[C@H]1CO1)N=O  77.3
C#CCC[C@@H](N=O)C(N)=O     70.0
CN(Cc1ccco1)N=O            57.5
CC(=O)C[C@@H](CC#N)N=O     47.6
CC(=O)CN(C=O)CC#N          0.0

## C8H14O (±0.19 kcal/mol)

isomer                        enthalpy above the lowest of these (kcal/mol)
OC[C@@H]1C[C@H]2CCC[C@H]12    22.2
OC[C@@H]1C[C@@H]2CCC[C@@H]12  20.7
OC[C@@H]1C[C@@H]2CCC[C@H]12   1.2
OC[C@@H]1C[C@H]2CCC[C@@H]12   0.0